# Calculated conformers of CC/C=N\OC(=O)COC(F)(F)F (gas phase, atoms numbered as in the SMILES, hydrogens last, ±0.4 kJ/mol)

conformer	shape	ΔE (kJ/mol)
1	C1-C2-C3-N4 84°; C3-N4-O5-C6 179°; N4-O5-C6-O7 -180°; O5-C6-C8-O9 -178°; C6-C8-O9-C10 -98°	0.0
2	C1-C2-C3-N4 83°; C3-N4-O5-C6 178°; N4-O5-C6-O7 179°; O5-C6-C8-O9 178°; C6-C8-O9-C10 98°	0.0
3	C1-C2-C3-N4 84°; C3-N4-O5-C6 179°; N4-O5-C6-O7 -3°; O5-C6-C8-O9 -15°; C6-C8-O9-C10 -90°	2.4
4	C1-C2-C3-N4 -79°; C3-N4-O5-C6 -171°; N4-O5-C6-O7 2°; O5-C6-C8-O9 -8°; C6-C8-O9-C10 -93°	3.0
5	C1-C2-C3-N4 127°; C3-N4-O5-C6 -172°; N4-O5-C6-O7 0°; O5-C6-C8-O9 -9°; C6-C8-O9-C10 -92°	4.2